Relaxed molecules, computed positions (Å). Atoms in the order of the SMILES, hydrogens last

c1ccc(CCSSCc2ccncc2)cc1:

{"atoms": ["C", "C", "C", "C", "C", "C", "S", "S", "C", "C", "C", "C", "N", "C", "C", "C", "C", "H", "H", "H", "H", "H", "H", "H", "H", "H", "H", "H", "H", "H", "H", "H"],
 "positions": [[-3.383, -1.46, 0.492], [-2.742, -0.539, 1.315], [-2.051, 0.531, 0.758], [-1.994, 0.7, -0.626], [-1.212, 1.843, -1.215], [0.296, 1.596, -1.211], [0.685, 0.24, -2.367], [2.715, 0.224, -2.366], [3.11, -1.009, -1.074], [2.554, -0.638, 0.261], [1.41, -1.253, 0.757], [0.887, -0.825, 1.973], [1.417, 0.154, 2.709], [2.524, 0.732, 2.228], [3.121, 0.379, 1.028], [-2.643, -0.227, -1.44], [-3.333, -1.3, -0.887], [-3.925, -2.29, 0.925], [-2.783, -0.651, 2.39], [-1.55, 1.241, 1.405], [-1.397, 2.748, -0.636], [-1.546, 2.037, -2.236], [0.64, 1.325, -0.213], [0.834, 2.479, -1.549], [4.201, -1.031, -1.06], [2.742, -1.978, -1.402], [0.919, -2.04, 0.201], [-0.009, -1.287, 2.368], [2.949, 1.52, 2.837], [4.007, 0.898, 0.688], [-2.606, -0.106, -2.517], [-3.833, -2.009, -1.534]]}

Aromatic bonds: C1:C2, C1:C17, C2:C3, C3:C4, C4:C16, C10:C11, C10:C15, C11:C12, C12:N13, N13:C14, C14:C15, C16:C17

C#CC(=N)C[N+](=O)[O-]:

{"atoms": ["C", "C", "C", "N", "C", "N", "O", "O", "H", "H", "H", "H"],
 "positions": [[-0.216, 1.393, 2.031], [-0.484, 0.627, 1.139], [-0.788, -0.267, 0.054], [-1.765, -1.088, 0.034], [0.078, -0.174, -1.169], [1.522, -0.393, -0.84], [2.339, 0.17, -1.549], [1.776, -1.142, 0.087], [0.014, 2.058, 2.826], [-2.298, -1.025, 0.9], [0.022, 0.801, -1.644], [-0.201, -0.959, -1.867]]}

Double bonds: C3=N4, N6=O7
Triple bond: C1#C2